Distorted molecules: computed positions (bohr) and forces (hartree/bohr, ±0.00018); atoms in the order of the SMILES, hydrogens last

# C=C[C@@H](O/C=C/O)[C@@H]1CO1

Energy above the relaxed shape: 0.1086 hartree

atom  x (bohr)  y (bohr)  z (bohr)  Fx (hartree/bohr)  Fy (hartree/bohr)  Fz (hartree/bohr)
C1    5.566     -1.227    0.105     0.0023             -0.0222            -0.0067
C2    3.218     -1.370    -0.884    0.0849             -0.0365            -0.0476
C3    1.182     -0.576    0.483     -0.1669            -0.0735            -0.0855
O4    -0.445    0.738     -1.347    -0.0170            0.0363             0.0128
C5    -2.008    2.815     -0.431    0.0145             -0.0979            0.0495
C6    -1.689    5.087     -1.208    -0.0298            0.0740             -0.0126
O7    -3.318    7.130     -0.451    -0.0179            -0.0241            0.0433
C8    -0.590    -2.873    1.672     -0.0418            0.0171             -0.1016
C9    -2.687    -4.037    -0.191    0.0493             0.0847             0.0123
O10   -3.337    -2.504    1.875     0.0331             0.0150             0.0359
H11   7.144     -2.148    -0.969    -0.0125            0.0170             0.0170
H12   5.792     -0.591    2.098     0.0042             -0.0029            -0.0211
H13   2.889     -2.175    -2.839    0.0037             0.0116             0.0279
H14   1.393     0.342     1.969     0.0357             0.0995             0.1281
H15   -3.252    2.295     1.227     0.0121             0.0053             -0.0253
H16   -0.445    5.610     -2.762    -0.0038            0.0025             0.0084
H17   -4.522    6.785     1.176     0.0546             -0.0002            -0.0660
H18   0.560     -3.935    2.874     -0.0013            -0.0246            0.0285
H19   -3.287    -5.817    0.075     -0.0151            -0.0649            0.0013
H20   -3.121    -2.957    -1.912    0.0117             -0.0163            0.0013

# CC(C)c1cccnc1-c1ccc(N)cc1

Energy above the relaxed shape: 0.0202 hartree

atom  x (bohr)  y (bohr)  z (bohr)  Fx (hartree/bohr)  Fy (hartree/bohr)  Fz (hartree/bohr)
C1    -2.848    -4.864    0.571     0.0259             0.0183             -0.0265
C2    -0.905    -3.081    1.734     0.0296             0.0134             -0.0393
C3    0.320     -4.181    4.075     -0.0102            -0.0066            0.0003
C4    -2.003    -0.518    2.240     0.0016             0.0450             -0.0071
C5    -3.874    -0.163    4.077     0.0150             -0.0057            -0.0047
C6    -4.782    2.216     4.748     0.0137             -0.0247            -0.0205
C7    -3.804    4.234     3.473     0.0022             0.0282             0.0071
N8    -2.047    4.075     1.699     0.0117             -0.0073            -0.0123
C9    -1.135    1.807     1.001     -0.0301            -0.0261            0.0163
C10   0.627     1.838     -1.159    -0.0053            0.0005             0.0233
C11   2.564     3.572     -1.038    0.0458             0.0055             -0.0443
C12   4.415     3.692     -3.013    -0.0405            -0.0303            -0.0055
C13   4.181     2.066     -5.161    -0.0116            0.0143             0.0263
N14   5.837     2.325     -7.212    -0.0152            0.0043             0.0120
C15   2.132     0.362     -5.203    0.0027             -0.0084            -0.0076
C16   0.405     0.215     -3.187    0.0267             0.0112             -0.0248
H17   -3.638    -4.131    -1.208    0.0016             0.0010             0.0077
H18   -4.290    -5.114    1.871     -0.0324            -0.0107            0.0232
H19   -1.937    -6.613    0.117     0.0024             -0.0141            0.0004
H20   0.664     -2.742    0.241     -0.0235            -0.0089            0.0256
H21   1.744     -2.918    4.791     0.0052             0.0047             0.0045
H22   -1.135    -4.454    5.528     0.0062             -0.0023            -0.0003
H23   1.205     -5.990    3.633     -0.0016            -0.0001            0.0021
H24   -4.464    -1.839    5.055     -0.0081            -0.0032            0.0056
H25   -6.201    2.391     6.103     -0.0193            0.0052             0.0203
H26   -4.367    6.173     3.958     0.0000             -0.0094            -0.0028
H27   2.802     4.864     0.485     -0.0049            0.0045             0.0114
H28   5.898     5.032     -3.051    0.0121             0.0129             0.0063
H29   7.509     3.041     -6.711    0.0077             0.0020             0.0005
H30   6.017     0.694     -8.105    0.0061             -0.0134            -0.0129
H31   1.919     -0.917    -6.861    0.0004             0.0116             0.0146
H32   -1.106    -1.080    -3.334    -0.0140            -0.0115            0.0010

# O=C(O)CCC(=S)OC[N+](=O)[O-]

Energy above the relaxed shape: 0.0805 hartree

atom  x (bohr)  y (bohr)  z (bohr)  Fx (hartree/bohr)  Fy (hartree/bohr)  Fz (hartree/bohr)
O1    2.135     -3.678    -2.596    -0.0486            -0.0003            0.0697
C2    0.789     -3.900    -0.619    0.0589             -0.0001            -0.0507
O3    -1.060    -5.577    -0.481    -0.0111            0.0043             0.0114
C4    1.213     -2.593    1.921     0.0357             0.0069             -0.0532
C5    2.944     -0.223    1.411     -0.0630            -0.0170            0.0960
C6    1.547     1.838     0.173     0.1929             -0.0623            -0.0768
S7    2.985     3.046     -2.181    0.0004             0.0334             -0.0386
O8    -0.359    2.194     1.250     -0.2274            0.0696             0.0776
C9    -2.225    3.908     0.103     0.0649             0.0218             -0.0470
N10   -3.531    2.564     -2.053    -0.0668            0.0574             -0.0072
O11   -3.385    0.366     -2.243    0.0223             -0.0636            -0.0006
O12   -5.065    3.863     -3.354    0.0387             -0.0037            0.0284
H13   -1.297    -6.184    -2.152    -0.0017            -0.0100            -0.0158
H14   -0.584    -2.200    2.639     -0.0243            0.0119             0.0152
H15   2.137     -3.926    3.143     0.0053             -0.0058            0.0053
H16   4.614     -0.705    0.681     0.0581             -0.0180            -0.0397
H17   3.385     0.415     3.384     -0.0024            0.0023             -0.0128
H18   -1.130    5.462     -1.042    -0.0195            -0.0251            0.0314
H19   -3.476    4.597     1.511     -0.0125            -0.0017            0.0074

# CO[C@@](O)(CCl)c1ccc(F)cc1

Energy above the relaxed shape: 0.0630 hartree

atom  x (bohr)  y (bohr)  z (bohr)  Fx (hartree/bohr)  Fy (hartree/bohr)  Fz (hartree/bohr)
C1    0.491     4.949     0.929     0.1337             -0.0651            -0.0355
O2    1.292     3.376     -1.341    -0.0360            0.0132             0.0037
C3    -0.495    1.411     -1.932    0.0006             0.0037             0.0599
O4    -3.090    2.142     -1.992    0.0286             -0.0114            0.0209
C5    0.317     0.286     -4.311    0.0444             0.0021             -0.0538
Cl6   -0.292    2.503     -7.097    0.0040             -0.0175            0.0250
C7    -0.214    -0.672    0.176     -0.0237            0.0002             -0.0173
C8    -2.419    -2.101    1.016     0.0716             0.0945             -0.0684
C9    -1.984    -3.848    2.640     -0.0239            -0.1177            0.0964
C10   0.363     -4.515    3.516     0.0750             0.0266             0.0026
F11   0.796     -6.272    5.348     -0.0181            0.0063             -0.0144
C12   2.599     -3.149    2.748     -0.0568            -0.0260            0.0131
C13   2.237     -1.221    1.045     -0.0170            0.0065             -0.0086
H14   2.089     6.247     0.988     -0.0151            0.0091             0.0032
H15   -1.232    5.484     0.701     -0.1046            0.0470             -0.0147
H16   0.674     3.637     2.403     -0.0020            -0.0113            0.0302
H17   -3.232    3.066     -3.502    -0.0071            0.0155             -0.0234
H18   2.459     -0.081    -4.377    -0.0362            0.0076             0.0029
H19   -0.695    -1.406    -4.808    -0.0045            -0.0034            0.0005
H20   -4.168    -1.553    0.381     -0.0377            0.0086             -0.0138
H21   -3.525    -5.026    3.491     0.0106             0.0138             -0.0106
H22   4.351     -3.592    3.595     0.0154             -0.0044            0.0046
H23   3.827     -0.095    0.439     -0.0015            0.0021             -0.0027

# C=C/C=C(/OC(F)(F)F)C(=O)[S@@](C)=O

Energy above the relaxed shape: 0.0571 hartree

atom  x (bohr)  y (bohr)  z (bohr)  Fx (hartree/bohr)  Fy (hartree/bohr)  Fz (hartree/bohr)
C1    5.118     -4.369    -1.437    0.0179             -0.0058            -0.0464
C2    3.519     -2.331    -1.597    0.0405             -0.0740            0.0643
C3    2.455     -1.553    0.758     0.0207             0.0022             0.0084
C4    0.890     0.370     0.985     -0.0360            0.0248             0.0047
O5    -0.178    1.230     3.261     0.0282             0.0388             -0.0475
C6    -0.814    -0.303    4.973     -0.0524            -0.0853            0.0542
F7    -2.274    0.732     6.651     -0.0255            0.0312             0.0059
F8    -2.134    -2.407    4.125     0.0142             0.0195             -0.0069
F9    0.991     -1.272    6.381     0.0425             -0.0106            -0.0018
C10   -0.253    1.850     -1.027    0.0368             0.0456             -0.1171
O11   0.778     2.290     -3.269    -0.0429            -0.0280            0.1063
S12   -3.420    3.468     -0.340    0.0527             0.0334             -0.0272
C13   -4.233    3.945     -3.677    0.0032             -0.0397            0.0277
O14   -4.918    1.455     0.624     -0.0449            -0.0436            0.0232
H15   5.807     -5.252    0.325     -0.0096            0.0101             -0.0100
H16   5.985     -5.242    -3.302    -0.0204            0.0204             0.0424
H17   2.939     -1.727    -3.294    -0.0199            0.0289             -0.0559
H18   3.168     -2.430    2.479     -0.0043            -0.0020            -0.0053
H19   -4.313    2.015     -4.431    0.0028             0.0088             -0.0044
H20   -6.084    4.698     -3.584    -0.0170            0.0122             -0.0019
H21   -2.860    5.119     -4.510    0.0133             0.0130             -0.0128

# NCNC(=O)CC(=O)OO

Energy above the relaxed shape: 0.0073 hartree

atom  x (bohr)  y (bohr)  z (bohr)  Fx (hartree/bohr)  Fy (hartree/bohr)  Fz (hartree/bohr)
N1    1.177     -5.942    -0.461    -0.0214            0.0049             -0.0311
C2    0.546     -3.849    -2.122    -0.0121            -0.0046            -0.0034
N3    -0.088    -1.435    -0.883    0.0301             -0.0196            -0.0091
C4    1.742     -0.193    0.354     0.0078             -0.0016            0.0204
O5    3.943     -0.941    0.524     -0.0200            0.0096             -0.0057
C6    0.920     2.178     1.887     0.0235             0.0144             -0.0410
C7    -1.301    3.584     0.869     -0.0321            -0.0128            -0.0079
O8    -3.342    2.627     0.274     0.0232             0.0174             0.0064
O9    -0.885    6.079     0.695     0.0098             -0.0098            0.0054
O10   -3.067    7.415     -0.103    -0.0208            -0.0157            -0.0078
H11   2.696     -5.548    0.516     0.0243             0.0072             0.0162
H12   -0.257    -6.309    0.707     -0.0067            -0.0028            0.0076
H13   2.078     -3.537    -3.441    0.0061             0.0020             0.0033
H14   -1.094    -4.334    -3.315    0.0049             -0.0003            0.0094
H15   -1.856    -0.887    -0.762    -0.0210            0.0105             0.0021
H16   2.563     3.454     1.810     -0.0058            -0.0063            0.0069
H17   0.521     1.651     3.764     -0.0032            -0.0079            0.0238
H18   -4.256    5.968     -0.449    0.0133             0.0155             0.0045